Computed reaction energies (isolated molecules, 298.15 K, ±0.019 to 0.05 eV):

reaction	heat of reaction (eV)	ΔG (eV)
CC(=O)c1nnc(CCC2Cc3cnoc3CCO2)[nH]1 + hydroxylamine, NO → CC(=NO)c1nnc(CCC2Cc3cnoc3CCO2)[nH]1 + water, O	-0.485	-0.405
CC(=O)c1nnc(CCC2Cc3cnoc3CCO2)[nH]1 + chlorine, ClCl → CC(=O)c1nnc(CC(Cl)C2Cc3cnoc3CCO2)[nH]1 + hydrogen chloride, Cl	-1.327	-1.288
CC(=O)c1nnc(CCC2Cc3cnoc3CCO2)[nH]1 + methane, C → CC(=O)c1nnc(C)[nH]1 + CCC1Cc2cnoc2CCO1	0.177	0.002
CC(=O)c1nnc(CCC2Cc3cnoc3CCO2)[nH]1 + hydrogen cyanide, C#N → CC(O)(C#N)c1nnc(CCC2Cc3cnoc3CCO2)[nH]1	-0.309	0.211
CC(=O)c1nnc(CCC2Cc3cnoc3CCO2)[nH]1 + chlorine, ClCl → CC(=O)c1nnc(CCC2(Cl)Cc3cnoc3CCO2)[nH]1 + hydrogen chloride, Cl	-1.340	-1.281
CC(=O)c1nnc(CCC2Cc3cnoc3CCO2)[nH]1 + methanol, CO → COC(C)(O)c1nnc(CCC2Cc3cnoc3CCO2)[nH]1	-0.141	0.432
CC(=O)c1nnc(CCC2Cc3cnoc3CCO2)[nH]1 + methylamine, CN → CN=C(C)c1nnc(CCC2Cc3cnoc3CCO2)[nH]1 + water, O	-0.041	0.037
CC(=O)c1nnc(CCC2Cc3cnoc3CCO2)[nH]1 + chlorine, ClCl → CC(=O)c1nnc(CCC2Cc3c(Cl)noc3CCO2)[nH]1 + hydrogen chloride, Cl	-1.194	-1.165
BrC1C=CC=C1 + hydrogen chloride, Cl → ClC1C=CC=C1 + hydrogen bromide, Br	0.139	0.138
BrC1C=CC=C1 + hydrogen, [H][H] → BrC1C=CCC1	-1.226	-0.847
BrC1C=CC=C1 + chlorine, ClCl → ClC1(Br)C=CC=C1 + hydrogen chloride, Cl	-1.077	-1.050
BrC1C=CC=C1 + hydrogen chloride, Cl → ClC1CC=CC1Br	-0.592	-0.124
BrC1C=CC=C1 + bromine, BrBr → BrC1C=CC(Br)C1Br	-1.133	-0.639
BrC1C=CC=C1 + water, O → OC1CC=CC1Br	-0.435	0.068
BrC1C=CC=C1 + hydrogen chloride, Cl → ClC1C=CC(Br)C1	-0.582	-0.122
BrC1C=CC=C1 + ethylene, C=C → BrC1C2C=CC1CC2	-1.282	-0.672
NC(NC(=O)c1ccccc1)C(F)(F)F + chlorine, ClCl → NC(NC(=O)c1ccccc1Cl)C(F)(F)F + hydrogen chloride, Cl	-1.161	-1.120
NC(NC(=O)c1ccccc1)C(F)(F)F + methane, C → toluene, Cc1ccccc1 + NC(NC=O)C(F)(F)F	0.403	0.249
NC(NC(=O)c1ccccc1)C(F)(F)F + nitric acid, O[N+](=O)[O-] → NC(NC(=O)c1cccc([N+](=O)[O-])c1)C(F)(F)F + water, O	-1.229	-1.161
NC(NC(=O)c1ccccc1)C(F)(F)F + chlorine, ClCl → NC(NC(=O)c1ccc(Cl)cc1)C(F)(F)F + hydrogen chloride, Cl	-1.258	-1.231
NC(NC(=O)c1ccccc1)C(F)(F)F + chlorine, ClCl → NC(Cl)(NC(=O)c1ccccc1)C(F)(F)F + hydrogen chloride, Cl	-1.219	-1.158
NC(NC(=O)c1ccccc1)C(F)(F)F + water, O → NC(N)C(F)(F)F + benzoic acid, O=C(O)c1ccccc1	0.116	0.047
NC(NC(=O)c1ccccc1)C(F)(F)F + methane, C → CC(F)(F)F + NCNC(=O)c1ccccc1	0.012	-0.073
NC(NC(=O)c1ccccc1)C(F)(F)F + nitric acid, O[N+](=O)[O-] → NC(NC(=O)c1ccccc1[N+](=O)[O-])C(F)(F)F + water, O	-1.028	-0.938
CS(=O)(=O)CC=CCCN + chlorine, ClCl → CS(=O)(=O)C(Cl)C=CCCN + hydrogen chloride, Cl	-1.099	-1.074
CS(=O)(=O)CC=CCCN + hydrogen bromide, Br → CS(=O)(=O)CCC(Br)CCN	-0.661	-0.212
CS(=O)(=O)CC=CCCN + water, O → CS(=O)(=O)CCC(O)CCN	-0.477	0.037
CS(=O)(=O)CC=CCCN + water, O → CS(=O)(=O)CC(O)CCCN	-0.441	0.061
CS(=O)(=O)CC=CCCN + bromine, BrBr → CS(=O)(=O)CC(Br)C(Br)CCN	-1.030	-0.515
CS(=O)(=O)CC=CCCN + methane, C → CC=CCCN + dimethyl sulfone, CS(C)(=O)=O	0.217	0.096
CS(=O)(=O)CC=CCCN + hydrogen, [H][H] → CS(=O)(=O)CCCCCN	-1.109	-0.777
CS(=O)(=O)CC=CCCN + hydrogen chloride, Cl → CS(=O)(=O)CC(Cl)CCCN	-0.489	-0.016
COC12CCCCC1OCC2 + chlorine, ClCl → COC12CCOC1CCCC2Cl + hydrogen chloride, Cl	-1.261	-1.228
COC12CCCCC1OCC2 + chlorine, ClCl → COC12CCCCC1OCC2Cl + hydrogen chloride, Cl	-1.267	-1.216
NC1CC(CO)CO1 + chlorine, ClCl → NC1(Cl)CC(CO)CO1 + hydrogen chloride, Cl	-1.510	-1.515
NC1CC(CO)CO1 + methane, C → CC1COC(N)C1 + methanol, CO	0.281	0.151
NC1CC(CO)CO1 → C=C1COC(N)C1 + water, O	0.370	-0.152
NC1CC(CO)CO1 → NC1CC(C=O)CO1 + hydrogen, [H][H]	0.759	0.362
NC1CC(CO)CO1 + chlorine, ClCl → NC1CC(CO)C(Cl)O1 + hydrogen chloride, Cl	-1.530	-1.530
OCc1ncccc1C1CC1 + hydrogen, [H][H] → CC(C)c1cccnc1CO	-1.566	-1.211
OCc1ncccc1C1CC1 + methane, C → methanol, CO + Cc1ncccc1C1CC1	0.317	0.211
OCc1ncccc1C1CC1 + chlorine, ClCl → OCc1nc(Cl)ccc1C1CC1 + hydrogen chloride, Cl	-1.317	-1.302
OCc1ncccc1C1CC1 + nitric acid, O[N+](=O)[O-] → O=[N+]([O-])c1cnc(CO)c(C2CC2)c1 + water, O	-1.235	-1.179
OCc1ncccc1C1CC1 + hydrogen, [H][H] → CCCc1cccnc1CO	-1.555	-1.220
OCc1ncccc1C1CC1 + nitric acid, O[N+](=O)[O-] → O=[N+]([O-])c1ccc(C2CC2)c(CO)n1 + water, O	-1.246	-1.196
OCc1ncccc1C1CC1 + chlorine, ClCl → OCc1nccc(Cl)c1C1CC1 + hydrogen chloride, Cl	-1.198	-1.167
OCc1ncccc1C1CC1 → O=Cc1ncccc1C1CC1 + hydrogen, [H][H]	0.851	0.473
c1cc2c(ccc3oncc32)cn1 + nitric acid, O[N+](=O)[O-] → O=[N+]([O-])c1cncc2ccc3oncc3c12 + water, O	-1.071	-1.009
c1cc2c(ccc3oncc32)cn1 + chlorine, ClCl → Clc1cc2oncc2c2ccncc12 + hydrogen chloride, Cl	-1.186	-1.164
c1cc2c(ccc3oncc32)cn1 + nitric acid, O[N+](=O)[O-] → O=[N+]([O-])c1cc2cnccc2c2cnoc12 + water, O	-1.009	-0.951
c1cc2c(ccc3oncc32)cn1 + chlorine, ClCl → Clc1cncc2ccc3oncc3c12 + hydrogen chloride, Cl	-1.230	-1.206
C=CCc1ccncn1 + hydrogen chloride, Cl → CC(Cl)Cc1ccncn1	-0.816	-0.340
C=CCc1ccncn1 + nitric acid, O[N+](=O)[O-] → C=CCc1ccnc([N+](=O)[O-])n1 + water, O	-1.080	-1.030
C=CCc1ccncn1 + chlorine, ClCl → C=CC(Cl)c1ccncn1 + hydrogen chloride, Cl	-1.209	-1.179
C=CCc1ccncn1 + hydrogen bromide, Br → BrCCCc1ccncn1	-0.814	-0.322
C=CCc1ccncn1 + hydrogen, [H][H] → CCCc1ccncn1	-1.344	-0.962
C=CCc1ccncn1 + hydrogen bromide, Br → CC(Br)Cc1ccncn1	-0.899	-0.415
C=CCc1ccncn1 + methane, C → ethylene, C=C + CCc1ccncn1	0.189	0.152
C=CCc1ccncn1 + water, O → CC(O)Cc1ccncn1	-0.676	-0.157
Nc1ccc(C(=O)CCC=O)cc1 + hydrogen cyanide, C#N → N#CC(O)(CCC=O)c1ccc(N)cc1	-0.312	0.206
Nc1ccc(C(=O)CCC=O)cc1 + water, O → Nc1ccc(C(=O)CCC(O)O)cc1	-0.372	0.160
Nc1ccc(C(=O)CCC=O)cc1 + methylamine, CN → CN=CCCC(=O)c1ccc(N)cc1 + water, O	0.002	0.062
Nc1ccc(C(=O)CCC=O)cc1 + hydrogen, [H][H] → Nc1ccc(C(=O)CCCO)cc1	-0.727	-0.312
Nc1ccc(C(=O)CCC=O)cc1 + methanol, CO → COC(O)CCC(=O)c1ccc(N)cc1	-0.544	0.046
Nc1ccc(C(=O)CCC=O)cc1 + nitric acid, O[N+](=O)[O-] → Nc1ccc(C(=O)CCC=O)cc1[N+](=O)[O-] + water, O	-1.395	-1.334
Nc1ccc(C(=O)CCC=O)cc1 + chlorine, ClCl → Nc1ccc(C(=O)C(Cl)CC=O)cc1 + hydrogen chloride, Cl	-1.174	-1.139
Nc1ccc(C(=O)CCC=O)cc1 + hydrogen peroxide, OO → Nc1ccc(C(=O)CCC(=O)O)cc1 + water, O	-3.841	-3.769
CSC1CC(NC(C)=O)OC1=O + chlorine, ClCl → CSC1CC(NC(=O)CCl)OC1=O + hydrogen chloride, Cl	-1.086	-1.038
CSC1CC(NC(C)=O)OC1=O + methane, C → ethane, CC + CSC1CC(NC=O)OC1=O	0.506	0.477
CSC1CC(NC(C)=O)OC1=O + water, O → acetic acid, CC(=O)O + CSC1CC(N)OC1=O	0.071	0.016
CSC1CC(NC(C)=O)OC1=O + hydrogen peroxide, OO → CC(=O)NC1CC(S(C)=O)C(=O)O1 + water, O	-2.381	-2.292
CSC1CC(NC(C)=O)OC1=O + chlorine, ClCl → CSC1(Cl)CC(NC(C)=O)OC1=O + hydrogen chloride, Cl	-1.095	-1.035
O=C(CC(F)(F)F)Nc1cccc(C(=O)O)c1 + methanol, CO → COC(=O)c1cccc(NC(=O)CC(F)(F)F)c1 + water, O	-0.219	-0.164
O=C(CC(F)(F)F)Nc1cccc(C(=O)O)c1 + chlorine, ClCl → O=C(O)c1cccc(NC(=O)C(Cl)C(F)(F)F)c1 + hydrogen chloride, Cl	-0.997	-0.960
O=C(CC(F)(F)F)Nc1cccc(C(=O)O)c1 + methylamine, CN → CNC(=O)c1cccc(NC(=O)CC(F)(F)F)c1 + water, O	-0.265	-0.235
O=C(CC(F)(F)F)Nc1cccc(C(=O)O)c1 + water, O → Nc1cccc(C(=O)O)c1 + O=C(O)CC(F)(F)F	0.129	0.033
O=C(CC(F)(F)F)Nc1cccc(C(=O)O)c1 + nitric acid, O[N+](=O)[O-] → O=C(CC(F)(F)F)Nc1cccc(C(=O)O)c1[N+](=O)[O-] + water, O	-0.948	-0.855
O=C(CC(F)(F)F)Nc1cccc(C(=O)O)c1 + nitric acid, O[N+](=O)[O-] → O=C(CC(F)(F)F)Nc1ccc([N+](=O)[O-])c(C(=O)O)c1 + water, O	-0.973	-0.896
O=C(CC(F)(F)F)Nc1cccc(C(=O)O)c1 + chlorine, ClCl → O=C(CC(F)(F)F)Nc1cc(C(=O)O)ccc1Cl + hydrogen chloride, Cl	-1.261	-1.229
O=C(CC(F)(F)F)Nc1cccc(C(=O)O)c1 + chlorine, ClCl → O=C(CC(F)(F)F)Nc1cccc(C(=O)O)c1Cl + hydrogen chloride, Cl	-1.047	-1.006